Heats of reaction, computed (isolated molecules, 298.15 K, from a machine-learned potential, ±0.6 kcal/mol):

| reaction | type | heat of reaction (kcal/mol) | Gibbs energy of reaction (kcal/mol) |
| --- | --- | --- | --- |
| NC1SC2CCSC2S1 + chlorine (ClCl) ⇌ NC1SC2SCC(Cl)C2S1 + hydrogen chloride (Cl) | chlorination of a saturated carbon | -30.2 | -29.5 |
| NC1SC2CCSC2S1 + hydrogen peroxide (OO) ⇌ NC1SC2CCS(=O)C2S1 + water (O) | oxidation of the sulfur atom with hydrogen peroxide | -51.1 | -49.5 |